**Computed conformers (isolated molecules, atoms numbered as in the SMILES, hydrogens last, ±0.1 kcal/mol)**

**C=C/C=N/OC(=O)CC**

conformer,shape,energy above the lowest (kcal/mol)
1,C1-C2-C3-N4 -180°; C3-N4-O5-C6 -180°; N4-O5-C6-O7 -180°; O5-C6-C8-C9 180°,0.00
2,C1-C2-C3-N4 -180°; C3-N4-O5-C6 180°; N4-O5-C6-O7 -1°; O5-C6-C8-C9 178°,0.08
3,C1-C2-C3-N4 -180°; C3-N4-O5-C6 -179°; N4-O5-C6-O7 -1°; O5-C6-C8-C9 -81°,0.98
4,C1-C2-C3-N4 -180°; C3-N4-O5-C6 -178°; N4-O5-C6-O7 179°; O5-C6-C8-C9 -79°,1.06

**C=C/C=N\OC(=O)CC**

conformer,shape,energy above the lowest (kcal/mol)
1,C1-C2-C3-N4 -180°; C3-N4-O5-C6 -180°; N4-O5-C6-O7 -180°; O5-C6-C8-C9 -180°,0.00
2,C1-C2-C3-N4 180°; C3-N4-O5-C6 -180°; N4-O5-C6-O7 0°; O5-C6-C8-C9 180°,0.60
3,C1-C2-C3-N4 180°; C3-N4-O5-C6 -179°; N4-O5-C6-O7 179°; O5-C6-C8-C9 -80°,1.06

**C=C[C@H](CCl)S/C=C\O**

conformer,shape,energy above the lowest (kcal/mol)
1,C1-C2-C3-C4 13°; C2-C3-C4-Cl5 65°; C2-C3-S6-C7 60°; C3-S6-C7-C8 107°; C7-C8-O9-H18 2°,0.00
2,C1-C2-C3-C4 6°; C2-C3-C4-Cl5 71°; C2-C3-S6-C7 -164°; C3-S6-C7-C8 -106°; C7-C8-O9-H18 -2°,0.07
3,C1-C2-C3-C4 -132°; C2-C3-C4-Cl5 65°; C2-C3-S6-C7 -64°; C3-S6-C7-C8 -104°; C7-C8-O9-H18 -1°,0.23
4,C1-C2-C3-C4 -118°; C2-C3-C4-Cl5 178°; C2-C3-S6-C7 71°; C3-S6-C7-C8 -99°; C7-C8-O9-H18 -2°,0.40
5,C1-C2-C3-C4 -126°; C2-C3-C4-Cl5 -62°; C2-C3-S6-C7 170°; C3-S6-C7-C8 99°; C7-C8-O9-H18 3°,1.13

**C[Si](C)(C)CC(=O)OCBr**

conformer,shape,energy above the lowest (kcal/mol)
1,C1-Si2-C5-C6 50°; Si2-C5-C6-O7 -90°; C5-C6-O8-C9 -172°; C6-O8-C9-Br10 84°,0.00
2,C1-Si2-C5-C6 -167°; Si2-C5-C6-O7 -80°; C5-C6-O8-C9 -179°; C6-O8-C9-Br10 -86°,1.10
3,C1-Si2-C5-C6 -70°; Si2-C5-C6-O7 83°; C5-C6-O8-C9 175°; C6-O8-C9-Br10 -173°,2.84
4,C1-Si2-C5-C6 -56°; Si2-C5-C6-O7 -83°; C5-C6-O8-C9 -176°; C6-O8-C9-Br10 -179°,2.89

**C#Cc1cc(N)cc(CO)c1**

conformer,shape,energy above the lowest (kcal/mol)
1,C4-C5-N6-H14 -158°; C7-C8-C9-O10 -44°; C8-C9-O10-H19 -57°,0.00
2,C4-C5-N6-H14 -27°; C7-C8-C9-O10 1°; C8-C9-O10-H19 179°,0.83
3,C4-C5-N6-H14 -155°; C7-C8-C9-O10 159°; C8-C9-O10-H19 173°,1.46

**C(=N/C1CCC1)/C1CCCSCCC1**

conformer,shape,energy above the lowest (kcal/mol)
1,C1-N2-C3-C4 -80°; N2-C1-C7-C8 126°,0.00
2,C1-N2-C3-C4 -167°; N2-C1-C7-C8 136°,0.46
3,C1-N2-C3-C4 -82°; N2-C1-C7-C8 126°,0.47